# Enthalpies of homolysis of NC(C=O)C(=O)OCCl (calculated, isolated molecules, 298.15 K, some bonds left out, from a machine-learned potential, ±2 kJ/mol)

| bond | radicals formed | enthalpy of homolysis (kJ/mol) |
| --- | --- | --- |
| N-H | [NH]C(C=O)C(=O)OCCl + hydrogen atom, [H] | 433 |
| C-H | NC(C=O)C(=O)O[CH]Cl + hydrogen atom, [H] | 411 |
| C-O | NC([C]=O)C=O + [O]CCl | 400 |
| C-H | NC([C]=O)C(=O)OCCl + hydrogen atom, [H] | 382 |
| C-Cl | [CH2]OC(=O)C(N)C=O + chlorine atom, [Cl] | 342 |
| C-N | amino radical, [NH2] + O=C[CH]C(=O)OCCl | 332 |
| C-H | N[C](C=O)C(=O)OCCl + hydrogen atom, [H] | 286 |
| C-C | N[CH]C=O + O=[C]OCCl | 279 |
| C-C | N[CH]C(=O)OCCl + formyl radical, [CH]=O | 261 |